Computed acidities (isolated molecules, 298.15 K, ±0.5 kcal/mol)

N#CC1CCCOCC1

ion formed: atom, deprotonation enthalpy (kcal/mol)
N#C[C-]1CCCOCC1: C, 370.8

N#CC1CCOCN1

N#CC1CCOC[N-]1: N, 367.4
N#C[C-]1CCOCN1: C, 368.7

N#CC1CCSCN1

N#C[C-]1CCSCN1: C, 366.5

N#CC1CNCC1S

N#CC1CNCC1[S-]: S, 335.5
N#CC1C[N-]CC1S: N, 369.7